A distorted molecule, calculated positions (Å), relaxed positions (Å), forces (meV/Å, ±9) and work on the way back, half of force times distance (meV). Atoms in the order of the SMILES, hydrogens last

C=C(C)/C=C\[C@H](N)O

C1: at (-0.947, 1.304, 0.789); relaxed (-0.819, 1.469, 0.743); force (3815, -759, 1034); work (158)
C2: at (-0.431, 1.342, -0.410); relaxed (-0.437, 1.261, -0.523); force (516, -1279, -5403); work (356)
C3: at (-1.193, 2.010, -1.883); relaxed (-1.149, 1.891, -1.686); force (4442, -3167, 3662); work (647)
C4: at (0.779, 0.484, -0.844); relaxed (0.732, 0.434, -0.862); force (-6589, 6644, 1895); work (-28)
C5: at (0.966, -0.602, -0.310); relaxed (1.089, -0.727, -0.297); force (7188, -8141, 242); work (952)
C6: at (0.314, -1.331, 0.701); relaxed (0.333, -1.477, 0.758); force (-1517, -4277, 4619); work (429)
N7: at (0.958, -1.285, 2.038); relaxed (0.927, -1.287, 2.048); force (-5745, -302, 1654); work (98)
O8: at (0.283, -2.867, 0.410); relaxed (0.336, -2.876, 0.438); force (-1434, 2797, -3343); work (-97)
H9: at (-1.657, 1.988, 0.955); relaxed (-1.678, 2.088, 0.964); force (-3062, 1918, 1312); work (134)
H10: at (-0.185, 1.001, 1.552); relaxed (-0.267, 1.049, 1.572); force (-1438, 45, -168); work (58)
H11: at (-1.934, 2.456, -1.386); relaxed (-1.960, 2.531, -1.350); force (-2752, 2836, 1001); work (160)
H12: at (-0.262, 2.505, -2.160); relaxed (-0.457, 2.492, -2.279); force (-1034, 323, -1052); work (161)
H13: at (-1.584, 1.125, -2.334); relaxed (-1.559, 1.128, -2.350); force (380, -300, -1047); work (13)
H14: at (1.186, 0.799, -1.660); relaxed (1.348, 0.807, -1.673); force (3082, 1791, -4447); work (286)
H15: at (2.058, -1.188, -0.730); relaxed (1.987, -1.227, -0.642); force (-3317, 1269, 1225); work (147)
H16: at (-0.758, -1.086, 0.865); relaxed (-0.699, -1.124, 0.806); force (826, 118, -360); work (33)
H17: at (1.858, -1.543, 2.010); relaxed (1.909, -1.533, 2.016); force (4060, -1097, -485); work (97)
H18: at (0.481, -2.011, 2.782); relaxed (0.484, -1.904, 2.717); force (1258, 2390, -2882); work (223)
H19: at (-0.182, -2.816, -0.521); relaxed (-0.118, -2.992, -0.400); force (1320, -809, 2543); work (267)

Sum of the work: 4093 meV. Energy above the relaxed shape: 4531 meV